## Calculated conformers (gas phase, atoms numbered as in the SMILES, hydrogens last, ±0.4 kJ/mol)

### C=Cc1ccc2cccc(C(C)=O)c2c1

conformer	shape	energy above the lowest (kJ/mol)
1	C1-C2-C3-C4 5°; C9-C10-C11-C12 -19°	0.00
2	C1-C2-C3-C4 162°; C9-C10-C11-C12 21°	2.64
3	C1-C2-C3-C4 1°; C9-C10-C11-C12 136°	7.95
4	C1-C2-C3-C4 158°; C9-C10-C11-C12 134°	11.21

### C=Cc1ccc2cccc(C=C)c2c1

conformer	shape	energy above the lowest (kJ/mol)
1	C1-C2-C3-C4 3°; C9-C10-C11-C12 38°	0.00
2	C1-C2-C3-C4 161°; C9-C10-C11-C12 -39°	3.49
3	C1-C2-C3-C4 -1°; C9-C10-C11-C12 -138°	5.43

### C=Cc1ccc2cccc(N)c2c1

conformer	shape	energy above the lowest (kJ/mol)
1	C1-C2-C3-C4 5°; C9-C10-N11-H22 -143°	0.00
2	C1-C2-C3-C4 159°; C9-C10-N11-H22 16°	3.47

### C=Cc1ccc2cccc(O)c2c1

conformer	shape	energy above the lowest (kJ/mol)
1	C1-C2-C3-C4 -2°; C9-C10-O11-H22 0°	0.00
2	C1-C2-C3-C4 -162°; C9-C10-O11-H22 0°	3.41
3	C1-C2-C3-C4 2°; C9-C10-O11-H22 -178°	5.47
4	C1-C2-C3-C4 155°; C9-C10-O11-H22 180°	9.08